Conformers (calculated, gas phase, atoms numbered as in the SMILES, hydrogens last, ±0.4 kJ/mol)

**CC(=O)C/C=C/C=C/C=C\S(C)(=O)=O**

| conformer | shape | relative energy (kJ/mol) |
| --- | --- | --- |
| 1 | C1-C2-C4-C5 -167°; C2-C4-C5-C6 128°; C5-C6-C7-C8 180°; C7-C8-C9-C10 179°; C9-C10-S11-C12 -98° | 0.00 |
| 2 | C1-C2-C4-C5 165°; C2-C4-C5-C6 -133°; C5-C6-C7-C8 180°; C7-C8-C9-C10 177°; C9-C10-S11-C12 -85° | 0.38 |
| 3 | C1-C2-C4-C5 87°; C2-C4-C5-C6 -115°; C5-C6-C7-C8 179°; C7-C8-C9-C10 176°; C9-C10-S11-C12 -85° | 0.73 |
| 4 | C1-C2-C4-C5 -83°; C2-C4-C5-C6 -15°; C5-C6-C7-C8 180°; C7-C8-C9-C10 177°; C9-C10-S11-C12 -80° | 5.33 |
| 5 | C1-C2-C4-C5 86°; C2-C4-C5-C6 -115°; C5-C6-C7-C8 180°; C7-C8-C9-C10 -180°; C9-C10-S11-C12 -179° | 8.37 |

**CC(=O)C/C=C/C=C\C=C/S(C)(=O)=O**

| conformer | shape | relative energy (kJ/mol) |
| --- | --- | --- |
| 1 | C1-C2-C4-C5 166°; C2-C4-C5-C6 -131°; C5-C6-C7-C8 180°; C7-C8-C9-C10 -174°; C9-C10-S11-C12 79° | 0.00 |
| 2 | C1-C2-C4-C5 -66°; C2-C4-C5-C6 -106°; C5-C6-C7-C8 -180°; C7-C8-C9-C10 175°; C9-C10-S11-C12 -83° | 2.39 |
| 3 | C1-C2-C4-C5 -66°; C2-C4-C5-C6 -106°; C5-C6-C7-C8 -179°; C7-C8-C9-C10 -176°; C9-C10-S11-C12 81° | 2.85 |
| 4 | C1-C2-C4-C5 -83°; C2-C4-C5-C6 115°; C5-C6-C7-C8 -179°; C7-C8-C9-C10 180°; C9-C10-S11-C12 -178° | 8.18 |